**Computed vibrations of CC[C@@H]1NCO[C@@H]2CC[C@](C)(N)[C@]12C(=O)Nc1nnc[nH]1, C13H22N6O2 (gas phase, harmonic)**

Vibrational wavenumbers, cm⁻¹: 34, 54, 61, 87, 111, 131, 152, 170, 177, 204, 218, 226, 235, 239, 256, 294, 309, 316, 338, 346, 362, 381, 385, 429, 437, 449, 504, 538, 578, 626, 636, 665, 684, 696, 716, 726, 733, 771, 797, 805, 820, 829, 858, 866, 890, 926, 949, 961, 970, 978, 985, 1006, 1020, 1028, 1036, 1054, 1059, 1065, 1072, 1093, 1102, 1110, 1136, 1151, 1162, 1188, 1206, 1218, 1240, 1256, 1269, 1273, 1283, 1311, 1324, 1332, 1344, 1352, 1364, 1369, 1396, 1405, 1405, 1413, 1420, 1438, 1466, 1484, 1496, 1497, 1502, 1505, 1513, 1516, 1519, 1525, 1532, 1566, 1646, 1668, 1708, 2999, 3028, 3031, 3041, 3049, 3051, 3073, 3090, 3095, 3099, 3104, 3116, 3119, 3131, 3133, 3138, 3282, 3517, 3529, 3571, 3614, 3621
Zero-point energy: 971 kJ/mol
Entropy at 298.15 K (vibrations below 60 cm^-1 counted as 60): 582.5 J/(mol K)
Rotational constants (GHz): 0.481, 0.225, 0.217